**Computed electron affinities of radicals (gas phase, 298.15 K, ±2 kJ/mol)**

| radical | anion | electron affinity (kJ/mol) |
| --- | --- | --- |
| N#Cc1cccnc1C[O] | N#Cc1cccnc1C[O-] | 234.2 |